Bond lengths and angles (calculated, gas phase, atoms numbered as in the SMILES, hydrogens last):

[SiH3]/C=N\CCc1ccccc1:

bond	length (Å)
Si1-C2	1.896
C2=N3	1.278
N3-C4	1.450
C4-C5	1.534
C5-C6	1.504
C6:C7	1.396
C7:C8	1.390
C8:C9	1.391
C9:C10	1.390
C10:C11	1.391
C11:C6	1.395

angle	value (degrees)
Si1-C2-N3	132.1
C2-N3-C4	119.4
N3-C4-C5	109.7
C4-C5-C6	112.2
C5-C6-C7	120.3
C5-C6-C11	121.2
C7-C6-C11	118.5
C6-C7-C8	120.9
C7-C8-C9	120.0
C8-C9-C10	119.6
C9-C10-C11	120.2
C10-C11-C6	120.8

[SiH3]/C=N/CCl:

bond	length (Å)
Si1-C2	1.879
C2=N3	1.278
N3-C4	1.443
C4-Cl5	1.780

angle	value (degrees)
Si1-C2-N3	119.5
C2-N3-C4	116.2
N3-C4-Cl5	109.3

[SiH3]C/N=C/Cc1ccccc1:

bond	length (Å)
Si1-C2	1.883
C2-N3	1.452
N3=C4	1.269
C4-C5	1.498
C5-C6	1.510
C6:C7	1.392
C7:C8	1.392
C8:C9	1.389
C9:C10	1.392
C10:C11	1.389
C11:C6	1.396

angle	value (degrees)
Si1-C2-N3	108.3
C2-N3-C4	117.5
N3-C4-C5	121.7
C4-C5-C6	110.3
C5-C6-C7	121.5
C5-C6-C11	119.6
C7-C6-C11	118.9
C6-C7-C8	120.7
C7-C8-C9	120.1
C8-C9-C10	119.7
C9-C10-C11	120.1
C10-C11-C6	120.6